Calculated conformers (isolated molecules, atoms numbered as in the SMILES, hydrogens last, from a machine-learned potential, ±0.4 kJ/mol)

NC(=O)CN1CO[C@@H]2C[C@](S)(C=O)N[C@@H]21

| conformer | shape | ΔE (kJ/mol) |
| --- | --- | --- |
| 1 | H16-N1-C2-O3 -178°; N1-C2-C4-N5 22°; C2-C4-N5-C6 85°; C9-C10-S11-H25 -176°; C9-C10-C12-O13 -139°; hydrogen bond N1-H···O13 2.18 Å | 0.0 |
| 2 | H16-N1-C2-O3 8°; N1-C2-C4-N5 -20°; C2-C4-N5-C6 166°; C9-C10-S11-H25 175°; C9-C10-C12-O13 -139° | 3.6 |
| 3 | H16-N1-C2-O3 7°; N1-C2-C4-N5 -20°; C2-C4-N5-C6 166°; C9-C10-S11-H25 -101°; C9-C10-C12-O13 107° | 7.2 |
| 4 | H16-N1-C2-O3 -174°; N1-C2-C4-N5 16°; C2-C4-N5-C6 84°; C9-C10-S11-H25 -156°; C9-C10-C12-O13 138° | 7.9 |

O=[N+]([O-])c1ccc([C@@H]2N[C@@H]2OC(F)(F)F)cc1

| conformer | shape | ΔE (kJ/mol) |
| --- | --- | --- |
| 1 | O1-N2-C4-C5 0°; C6-C7-C8-N9 11°; N9-C10-O11-C12 -164°; C10-O11-C12-F13 179° | 0.0 |
| 2 | O1-N2-C4-C5 -180°; C6-C7-C8-N9 8°; N9-C10-O11-C12 93°; C10-O11-C12-F13 -58° | 0.9 |
| 3 | O1-N2-C4-C5 1°; C6-C7-C8-N9 -174°; N9-C10-O11-C12 88°; C10-O11-C12-F13 -62° | 0.9 |